Calculated geometry and vibrations (isolated molecules, Å, at the energy minimum):

CCS[C@H]1CCC[C@@H]1O, C7H14OS

Harmonic vibrations (cm^-1): 41, 54, 77, 118, 183, 193, 265, 322, 333, 394, 426, 444, 540, 612, 690, 754, 770, 802, 891, 920, 959, 972, 996, 1024, 1058, 1080, 1084, 1103, 1140, 1178, 1201, 1254, 1265, 1279, 1287, 1292, 1305, 1324, 1332, 1336, 1393, 1414, 1431, 1475, 1495, 1499, 1503, 1507, 1523, 2975, 3035, 3040, 3052, 3058, 3062, 3073, 3101, 3102, 3115, 3118, 3128, 3133, 3784
Zero-point energy: 534 kJ/mol
Entropy at 298.15 K (vibrations below 60 cm^-1 counted as 60): 424.5 J/(mol K)
Rotational constants (GHz): 2.145, 0.924, 0.732

23
CCS[C@H]1CCC[C@@H]1O
C 2.91 -0.19 0.91
C 2.35 -1.30 0.04
S 1.21 -0.73 -1.24
C -0.18 -0.14 -0.24
C -0.28 1.37 -0.02
C -1.77 1.58 0.36
C -2.51 0.31 -0.09
C -1.50 -0.46 -0.92
O -1.81 -1.84 -0.95
H 3.64 -0.59 1.62
H 3.40 0.57 0.31
H 2.12 0.29 1.49
H 1.85 -2.06 0.64
H 3.16 -1.79 -0.51
H -0.15 -0.68 0.71
H -0.04 1.88 -0.95
H 0.41 1.73 0.74
H -2.16 2.47 -0.12
H -1.87 1.73 1.44
H -3.43 0.52 -0.64
H -2.77 -0.32 0.77
H -1.47 -0.06 -1.94
H -1.08 -2.28 -1.39

CSc1cccc(C#N)c1N(C)C, C10H12N2S

Harmonic vibrations (cm^-1): 48, 54, 70, 115, 140, 155, 169, 184, 223, 254, 273, 288, 326, 345, 395, 409, 450, 496, 561, 572, 591, 633, 726, 770, 776, 806, 865, 942, 969, 976, 993, 997, 1082, 1097, 1123, 1155, 1176, 1187, 1204, 1236, 1257, 1299, 1340, 1363, 1447, 1454, 1465, 1481, 1486, 1489, 1498, 1500, 1514, 1542, 1600, 1623, 2274, 2984, 3017, 3053, 3076, 3081, 3127, 3147, 3149, 3159, 3193, 3202, 3216
Zero-point energy: 526 kJ/mol
Entropy at 298.15 K (vibrations below 60 cm^-1 counted as 60): 486.0 J/(mol K)
Rotational constants (GHz): 1.002, 0.647, 0.444

25
CSc1cccc(C#N)c1N(C)C
C -1.56 0.55 2.48
S 0.12 -0.10 2.60
C 0.81 0.45 1.06
C 1.88 1.33 1.13
C 2.48 1.83 -0.02
C 2.01 1.44 -1.25
C 0.95 0.53 -1.34
C 0.60 0.07 -2.65
N 0.38 -0.29 -3.73
C 0.32 0.02 -0.19
N -0.77 -0.87 -0.22
C -1.77 -0.74 -1.27
C -0.45 -2.26 0.08
H -2.04 0.33 3.43
H -1.54 1.63 2.33
H -2.10 0.07 1.67
H 2.22 1.65 2.11
H 3.31 2.53 0.05
H 2.46 1.80 -2.17
H -1.91 0.31 -1.52
H -2.71 -1.13 -0.88
H -1.53 -1.29 -2.18
H 0.23 -2.31 0.93
H -1.37 -2.79 0.34
H 0.01 -2.77 -0.78

C=CCCC(=O)C(=O)COC(C)=O, C9H12O4

Harmonic vibrations (cm^-1): 32, 40, 59, 61, 87, 90, 112, 118, 168, 201, 290, 305, 320, 334, 404, 428, 446, 535, 565, 603, 649, 660, 691, 830, 850, 857, 902, 958, 964, 992, 1011, 1023, 1028, 1042, 1073, 1114, 1144, 1210, 1240, 1271, 1286, 1299, 1327, 1347, 1370, 1404, 1417, 1457, 1463, 1469, 1481, 1488, 1501, 1693, 1761, 1782, 1807, 3051, 3061, 3068, 3077, 3102, 3125, 3138, 3144, 3144, 3148, 3184, 3236
Zero-point energy: 524 kJ/mol
Entropy at 298.15 K (vibrations below 60 cm^-1 counted as 60): 508.4 J/(mol K)
Rotational constants (GHz): 1.263, 0.527, 0.455

25
C=CCCC(=O)C(=O)COC(C)=O
C 1.04 0.07 2.45
C -0.12 0.66 2.73
C -1.43 0.28 2.10
C -1.98 1.40 1.19
C -0.98 1.74 0.12
O -0.45 2.81 -0.02
C -0.63 0.63 -0.87
O -1.41 -0.27 -1.11
C 0.71 0.77 -1.56
O 0.94 -0.31 -2.45
C 1.19 -1.49 -1.84
C 1.30 -2.59 -2.84
O 1.31 -1.60 -0.65
H 1.10 -0.75 1.75
H 1.96 0.40 2.91
H -0.14 1.50 3.42
H -1.31 -0.63 1.52
H -2.17 0.08 2.87
H -2.90 1.06 0.72
H -2.17 2.31 1.76
H 0.72 1.68 -2.15
H 1.48 0.84 -0.80
H 0.33 -2.74 -3.31
H 2.01 -2.33 -3.62
H 1.61 -3.51 -2.34

COc1ncc(C(C)(C)C(C)(C)C)cc1Oc1ccccc1, C19H25NO2

Harmonic vibrations (cm^-1): 20, 26, 33, 56, 64, 83, 117, 153, 162, 177, 204, 230, 237, 261, 266, 273, 278, 290, 300, 308, 336, 350, 367, 372, 384, 403, 410, 416, 418, 464, 490, 495, 506, 544, 572, 587, 622, 642, 653, 683, 701, 750, 764, 777, 801, 835, 838, 860, 904, 919, 941, 946, 949, 951, 956, 963, 978, 984, 996, 1014, 1017, 1044, 1049, 1050, 1062, 1099, 1126, 1167, 1169, 1184, 1185, 1188, 1202, 1209, 1236, 1255, 1267, 1268, 1280, 1293, 1322, 1332, 1350, 1354, 1396, 1400, 1406, 1417, 1435, 1444, 1466, 1484, 1491, 1492, 1494, 1494, 1501, 1503, 1508, 1509, 1519, 1522, 1527, 1528, 1531, 1535, 1615, 1641, 1645, 1660, 3032, 3033, 3037, 3042, 3048, 3056, 3101, 3102, 3108, 3111, 3114, 3117, 3120, 3123, 3127, 3134, 3141, 3170, 3183, 3190, 3201, 3202, 3207, 3212, 3213
Zero-point energy: 1059 kJ/mol
Entropy at 298.15 K (vibrations below 60 cm^-1 counted as 60): 628.5 J/(mol K)
Rotational constants (GHz): 0.490, 0.167, 0.147

47
COc1ncc(C(C)(C)C(C)(C)C)cc1Oc1ccccc1
C -3.78 -2.33 1.03
O -2.58 -1.82 1.61
C -1.96 -0.84 0.93
N -2.46 -0.39 -0.20
C -1.80 0.60 -0.84
C -0.63 1.18 -0.39
C 0.09 2.29 -1.16
C 0.80 3.22 -0.16
C -0.94 3.16 -1.89
C 1.13 1.67 -2.17
C 0.42 0.98 -3.34
C 2.05 2.75 -2.75
C 2.02 0.62 -1.49
C -0.13 0.69 0.82
C -0.78 -0.32 1.49
O -0.32 -0.75 2.71
C 0.18 -2.03 2.80
C 0.52 -2.79 1.69
C 1.06 -4.06 1.89
C 1.26 -4.56 3.17
C 0.92 -3.78 4.27
C 0.38 -2.51 4.09
H -3.58 -2.74 0.05
H -4.11 -3.10 1.71
H -4.52 -1.54 0.94
H -2.27 0.92 -1.75
H 1.13 4.13 -0.66
H 1.68 2.76 0.30
H 0.11 3.50 0.63
H -0.44 3.99 -2.41
H -1.52 2.62 -2.62
H -1.63 3.60 -1.16
H -0.10 1.69 -3.98
H -0.30 0.23 -2.99
H 1.16 0.46 -3.95
H 2.68 2.31 -3.52
H 2.71 3.17 -1.99
H 1.49 3.57 -3.20
H 2.51 1.01 -0.60
H 1.44 -0.26 -1.20
H 2.79 0.30 -2.19
H 0.78 1.08 1.27
H 0.37 -2.41 0.69
H 1.32 -4.66 1.03
H 1.68 -5.55 3.31
H 1.07 -4.15 5.27
H 0.10 -1.89 4.93

Clc1ccc([C@@H]2CC[C@@H](C3CC3)CC2)cc1, C15H19Cl

Harmonic vibrations (cm^-1): 29, 38, 57, 82, 134, 141, 187, 191, 234, 240, 316, 338, 364, 404, 415, 425, 459, 470, 485, 522, 541, 642, 708, 733, 772, 799, 799, 829, 840, 840, 854, 878, 910, 912, 935, 961, 977, 981, 996, 1017, 1034, 1045, 1050, 1073, 1076, 1102, 1120, 1121, 1124, 1137, 1173, 1190, 1197, 1202, 1224, 1232, 1244, 1259, 1281, 1301, 1317, 1323, 1323, 1334, 1355, 1374, 1380, 1389, 1398, 1437, 1443, 1473, 1484, 1489, 1494, 1503, 1519, 1531, 1620, 1646, 2981, 3004, 3007, 3012, 3018, 3024, 3068, 3070, 3072, 3076, 3138, 3138, 3144, 3175, 3179, 3209, 3210, 3224, 3237
Zero-point energy: 798 kJ/mol
Entropy at 298.15 K (vibrations below 60 cm^-1 counted as 60): 506.2 J/(mol K)
Rotational constants (GHz): 1.998, 0.152, 0.152

35
Clc1ccc([C@@H]2CC[C@@H](C3CC3)CC2)cc1
Cl -3.83 -1.45 -5.44
C -3.02 -1.07 -3.96
C -3.76 -0.82 -2.81
C -3.09 -0.51 -1.63
C -1.70 -0.44 -1.58
C -0.99 -0.11 -0.29
C -0.19 1.19 -0.39
C 0.48 1.53 0.93
C 1.38 0.40 1.43
C 2.02 0.74 2.75
C 3.32 0.10 3.13
C 3.27 1.57 2.78
C 0.59 -0.90 1.51
C -0.08 -1.25 0.19
C -0.98 -0.70 -2.75
C -1.63 -1.01 -3.94
H -4.83 -0.87 -2.84
H -3.66 -0.32 -0.73
H -1.76 0.04 0.48
H 0.58 1.08 -1.17
H -0.84 2.00 -0.71
H -0.29 1.73 1.69
H 1.07 2.45 0.84
H 2.18 0.26 0.70
H 1.31 0.91 3.56
H 3.77 -0.57 2.41
H 3.48 -0.16 4.17
H 3.69 1.86 1.83
H 3.40 2.28 3.58
H -0.18 -0.80 2.29
H 1.24 -1.71 1.83
H -0.66 -2.17 0.28
H 0.68 -1.43 -0.57
H 0.10 -0.66 -2.74
H -1.07 -1.20 -4.84

COc1ccc(/C(=C/OC(F)(F)F)C2CC2)cc1, C13H13F3O2

Harmonic vibrations (cm^-1): 11, 35, 41, 51, 53, 80, 108, 124, 175, 200, 229, 262, 264, 302, 328, 367, 416, 425, 451, 470, 492, 523, 583, 597, 626, 640, 648, 670, 737, 753, 792, 816, 822, 827, 832, 853, 881, 923, 952, 966, 979, 1013, 1034, 1061, 1081, 1083, 1122, 1127, 1131, 1170, 1183, 1198, 1202, 1204, 1213, 1227, 1262, 1284, 1312, 1324, 1332, 1337, 1359, 1428, 1451, 1475, 1480, 1507, 1516, 1518, 1555, 1621, 1662, 1710, 3023, 3091, 3145, 3148, 3153, 3160, 3180, 3188, 3207, 3220, 3221, 3232, 3247
Zero-point energy: 626 kJ/mol
Entropy at 298.15 K (vibrations below 60 cm^-1 counted as 60): 556.0 J/(mol K)
Rotational constants (GHz): 0.757, 0.187, 0.160

31
COc1ccc(/C(=C/OC(F)(F)F)C2CC2)cc1
C -4.61 0.84 2.28
O -4.27 0.07 1.14
C -2.96 0.08 0.76
C -1.96 0.78 1.42
C -0.65 0.72 0.94
C -0.32 -0.02 -0.19
C 1.06 -0.07 -0.73
C 1.82 1.02 -0.67
O 3.12 0.98 -1.17
C 3.85 2.09 -0.96
F 5.04 1.89 -1.48
F 3.99 2.37 0.34
F 3.31 3.17 -1.53
C 1.56 -1.32 -1.37
C 1.37 -2.64 -0.68
C 2.74 -2.04 -0.78
C -1.34 -0.74 -0.82
C -2.65 -0.69 -0.36
H -4.08 0.49 3.16
H -5.68 0.71 2.41
H -4.39 1.89 2.11
H -2.17 1.37 2.30
H 0.13 1.24 1.48
H 1.50 1.97 -0.27
H 1.49 -1.34 -2.45
H 1.14 -3.50 -1.28
H 0.88 -2.62 0.29
H 3.45 -2.49 -1.46
H 3.17 -1.61 0.11
H -1.11 -1.35 -1.69
H -3.44 -1.24 -0.85